**Geometry and vibrations (computed, isolated molecules, Å, at the energy minimum)**

C=C[C@@H]1C[C@H]2CCCCC[C@H]2N1, C11H19N:

Vibrational wavenumbers, cm⁻¹: 34, 88, 133, 178, 203, 250, 279, 312, 323, 357, 396, 418, 498, 508, 519, 580, 636, 710, 766, 823, 826, 846, 854, 866, 900, 930, 955, 968, 993, 1001, 1018, 1027, 1040, 1048, 1075, 1091, 1094, 1134, 1166, 1187, 1192, 1216, 1234, 1237, 1247, 1294, 1299, 1310, 1317, 1337, 1350, 1368, 1374, 1379, 1386, 1394, 1399, 1401, 1411, 1442, 1458, 1485, 1488, 1490, 1491, 1500, 1507, 1690, 2966, 3010, 3014, 3016, 3018, 3028, 3029, 3034, 3051, 3060, 3062, 3065, 3068, 3074, 3105, 3132, 3147, 3234, 3549
Zero-point energy: 750.0 kJ/mol
Entropy at 298.15 K (vibrations below 60 cm^-1 counted as 60): 428.9 J/(mol K)
Rotational constants (GHz): 1.788, 0.611, 0.549

31
C=C[C@@H]1C[C@H]2CCCCC[C@H]2N1 C11H19N
H 1.400 -1.563 -0.827
C -0.826 0.036 -0.141
H 2.585 -2.143 1.425
C -0.271 1.669 -1.810
H -2.289 0.833 -1.568
H 0.554 -3.353 0.806
C -0.734 2.953 -1.172
H 2.637 -0.489 -0.227
H -1.089 -0.264 -2.268
C -1.276 -1.393 0.128
H -0.179 1.842 -2.885
H 0.889 0.930 0.822
N 0.967 1.103 -1.301
H -1.647 3.371 -1.587
H 0.782 3.213 0.275
H -1.618 -2.711 1.789
H -0.982 -1.149 2.251
C 0.697 0.330 -0.076
C -0.896 -1.944 1.503
C -1.245 0.526 -1.530
H 1.656 -0.841 2.132
H -0.888 -2.058 -0.649
H -0.528 4.511 0.228
C 1.649 -1.588 1.332
H 1.690 1.796 -1.169
H 0.634 -3.044 2.527
C 1.635 -0.870 -0.016
C 0.497 -2.560 1.558
H -1.310 0.677 0.601
C -0.128 3.591 -0.172
H -2.364 -1.410 0.023

C[Si](C)(C)c1cc(C(N)=O)ccn1, C9H14N2OSi:

Vibrational wavenumbers, cm⁻¹: 27, 43, 83, 89, 149, 154, 163, 170, 178, 191, 192, 215, 249, 297, 326, 356, 387, 408, 462, 518, 570, 624, 633, 680, 703, 708, 724, 739, 765, 773, 782, 819, 865, 868, 882, 888, 915, 1003, 1005, 1091, 1108, 1147, 1195, 1234, 1285, 1286, 1293, 1302, 1389, 1393, 1456, 1462, 1462, 1468, 1472, 1479, 1494, 1596, 1622, 1638, 1762, 3024, 3029, 3030, 3106, 3108, 3112, 3113, 3120, 3121, 3173, 3175, 3217, 3605, 3740
Zero-point energy: 567.7 kJ/mol
Entropy at 298.15 K (vibrations below 60 cm^-1 counted as 60): 515.1 J/(mol K)
Rotational constants (GHz): 1.296, 0.393, 0.335

27
C[Si](C)(C)c1cc(C(N)=O)ccn1 C9H14N2OSi
H 1.405 0.760 -4.703
C 0.307 0.076 0.427
H 3.170 1.078 1.642
Si -1.330 -0.464 1.193
H -3.500 -1.162 0.240
C 2.196 0.607 -2.852
H -1.914 -2.304 2.742
H -2.733 0.034 -0.798
H 0.231 0.804 -3.447
H -2.192 1.812 1.656
C 0.568 0.119 -0.944
N 1.246 0.428 1.333
C -1.009 -1.981 2.226
C -1.943 0.936 2.257
H -0.203 -0.198 -1.635
H -1.166 1.224 2.966
H -0.246 -1.768 2.975
O 3.359 0.653 -3.203
C 2.443 0.810 0.886
C -2.543 -0.843 -0.177
C 2.779 0.875 -0.461
N 1.166 0.599 -3.742
C 1.818 0.529 -1.402
H -2.184 -1.646 -0.823
H 3.761 1.183 -0.787
H -0.656 -2.811 1.612
H -2.832 0.648 2.820

COc1ccc([C@@H](CO)CC#N)cc1, C11H13NO2:

Vibrational wavenumbers, cm⁻¹: 31, 54, 68, 96, 112, 151, 169, 210, 242, 251, 272, 295, 321, 370, 409, 425, 436, 483, 545, 563, 637, 665, 742, 745, 822, 828, 846, 874, 935, 954, 964, 977, 1031, 1062, 1082, 1084, 1109, 1133, 1183, 1202, 1212, 1217, 1229, 1247, 1269, 1291, 1321, 1340, 1342, 1366, 1385, 1450, 1465, 1474, 1480, 1507, 1518, 1526, 1558, 1628, 1664, 2294, 3020, 3023, 3052, 3070, 3075, 3092, 3126, 3160, 3171, 3194, 3206, 3222, 3861
Zero-point energy: 582.8 kJ/mol
Entropy at 298.15 K (vibrations below 60 cm^-1 counted as 60): 491.0 J/(mol K)
Rotational constants (GHz): 1.391, 0.353, 0.320

27
COc1ccc([C@@H](CO)CC#N)cc1 C11H13NO2
O -1.773 -2.694 -2.539
O 0.760 2.107 3.054
C -1.612 -1.587 -1.663
H 0.840 3.997 3.721
H -0.529 1.015 -1.178
C 0.424 -1.045 1.326
C 0.676 -0.102 2.306
H 1.017 -0.391 3.289
C 0.572 3.486 2.802
C -0.203 0.682 -0.203
H 1.835 -1.892 -1.551
C 0.043 1.646 0.774
H -2.387 -1.577 -0.893
C 0.871 -1.792 -2.048
H -2.572 -2.566 -3.051
H -0.248 -2.705 -0.502
N 0.897 0.346 -3.560
C -0.255 -1.732 -0.997
C 0.907 -0.601 -2.897
C -0.018 -0.674 0.052
H -0.468 3.704 2.554
H 0.573 -2.093 1.552
C 0.486 1.254 2.033
H -1.664 -0.647 -2.219
H -0.111 2.686 0.534
H 0.720 -2.657 -2.692
H 1.218 3.831 1.993

CO[C@@]1(C(F)(F)F)CCC[C@@H]1N(C)C, C9H16F3NO:

Vibrational wavenumbers, cm⁻¹: 58, 84, 91, 115, 140, 170, 210, 216, 234, 251, 257, 281, 300, 340, 353, 361, 373, 420, 494, 525, 542, 566, 594, 650, 663, 758, 814, 843, 920, 952, 992, 1006, 1038, 1058, 1070, 1091, 1114, 1133, 1141, 1167, 1172, 1186, 1196, 1199, 1234, 1239, 1254, 1257, 1279, 1294, 1316, 1321, 1345, 1360, 1377, 1411, 1446, 1477, 1484, 1495, 1499, 1501, 1503, 1509, 1513, 1520, 1522, 1528, 2904, 2933, 2946, 3036, 3059, 3071, 3080, 3092, 3094, 3108, 3110, 3128, 3136, 3145, 3146, 3190
Zero-point energy: 663.9 kJ/mol
Entropy at 298.15 K (vibrations below 60 cm^-1 counted as 60): 489.1 J/(mol K)
Rotational constants (GHz): 0.895, 0.650, 0.580

30
CO[C@@]1(C(F)(F)F)CCC[C@@H]1N(C)C C9H16F3NO
H -2.286 -1.078 -2.461
H 2.697 0.053 1.888
H 1.915 1.465 0.434
H -3.388 -1.433 -1.117
H 1.536 -0.874 2.864
F 0.586 -1.284 -2.080
H -0.474 -0.053 1.499
C -2.621 -0.754 -1.476
C 0.915 1.475 0.860
C 0.258 -0.014 -1.865
H -0.390 3.238 0.734
C 2.115 -0.863 1.926
H 1.400 -3.070 0.809
F -0.431 0.391 -2.951
C -1.124 1.605 -0.497
N 1.261 -0.994 0.754
F 1.383 0.707 -1.848
H -1.491 1.984 -1.447
C 0.007 2.455 0.091
H -1.966 1.556 0.196
H -3.040 0.249 -1.551
H 0.569 2.944 -0.702
O -1.574 -0.816 -0.518
H 0.018 -2.424 1.719
C 0.283 0.083 0.706
H -0.018 -2.458 -0.049
H 2.806 -1.703 1.947
C -0.573 0.176 -0.583
C 0.624 -2.306 0.808
H 1.004 1.742 1.911

N#C[C@@H](CO)c1ccccc1, C9H9NO:

Vibrational wavenumbers, cm⁻¹: 30, 96, 107, 124, 195, 275, 324, 337, 368, 409, 451, 524, 575, 627, 653, 711, 766, 822, 860, 884, 931, 990, 1010, 1019, 1036, 1053, 1068, 1095, 1107, 1175, 1193, 1205, 1223, 1277, 1322, 1353, 1376, 1388, 1418, 1490, 1511, 1535, 1635, 1655, 2290, 3033, 3074, 3122, 3171, 3180, 3191, 3201, 3212, 3817
Zero-point energy: 421.6 kJ/mol
Entropy at 298.15 K (vibrations below 60 cm^-1 counted as 60): 412.3 J/(mol K)
Rotational constants (GHz): 2.181, 0.706, 0.591

20
N#C[C@@H](CO)c1ccccc1 C9H9NO
C -0.254 0.211 0.187
C -1.599 1.682 -1.177
C -2.282 -0.599 -0.837
N 0.837 -1.939 2.741
O 3.402 -0.508 0.727
H -2.983 -1.404 -1.006
C 0.880 -1.064 1.985
C -2.503 0.650 -1.405
H -1.768 2.657 -1.610
C 1.015 -0.007 0.979
H -3.376 0.820 -2.018
H 3.359 -1.283 1.292
H 1.290 0.909 1.503
C -1.161 -0.819 -0.044
H 1.918 -1.292 -0.502
H 0.220 2.268 -0.202
H 2.305 0.425 -0.678
C -0.480 1.463 -0.384
H -1.000 -1.790 0.407
C 2.180 -0.381 0.042

O=C=CBr, C2HBrO:

Vibrational wavenumbers, cm⁻¹: 154, 438, 515, 523, 748, 1112, 1297, 2199, 3269
Zero-point energy: 61.3 kJ/mol
Entropy at 298.15 K (vibrations below 60 cm^-1 counted as 60): 295.6 J/(mol K)
Rotational constants (GHz): 30.648, 2.103, 1.968

5
O=C=CBr C2HBrO
C -0.121 0.546 0.657
C 0.097 -0.441 -0.181
Br 0.016 -0.092 -2.026
H 0.323 -1.435 0.158
O -0.315 1.422 1.392